## Reaction thermochemistry (computed, isolated molecules, 298.15 K, ±0.8 kcal/mol)

| reaction | type | reaction enthalpy (kcal/mol) |
| --- | --- | --- |
| CC + O=COc1cc(F)ccc1[N+](=O)[O-] ⇌ CC(=O)Oc1cc(F)ccc1[N+](=O)[O-] + C | reverse of the exchange of groups with methane | -11.6 |
| CC(=O)Oc1cc(F)c(Cl)cc1[N+](=O)[O-] + Cl ⇌ CC(=O)Oc1cc(F)ccc1[N+](=O)[O-] + ClCl | reverse of the chlorination of the aromatic ring | 25.0 |
| CC(=O)Oc1cc(F)ccc1N + 2 O ⇌ CC(=O)Oc1cc(F)ccc1[N+](=O)[O-] + 3 [H][H] | reverse of the reduction of the nitro group with hydrogen | 113.5 |
| CC(=O)O + O=[N+]([O-])c1ccc(F)cc1O ⇌ CC(=O)Oc1cc(F)ccc1[N+](=O)[O-] + O | reverse of the hydrolysis of the C(=O)-O bond | 10.2 |